# Bond dissociation enthalpies, computed (isolated molecules, 298.15 K, some bonds left out, ±1.9 kJ/mol)

## CC(O)C(O)C#N

{"bond": "C-C", "radicals_formed": "C[CH]O + N#C[CH]O", "bond_dissociation_enthalpy_kj_per_mol": 323.3}
{"bond": "C-H", "radicals_formed": "CC(O)[C](O)C#N + [H]", "bond_dissociation_enthalpy_kj_per_mol": 367.7}
{"bond": "C-O", "radicals_formed": "CC(O)[CH]C#N + [OH]", "bond_dissociation_enthalpy_kj_per_mol": 369.0}
{"bond": "C-C", "radicals_formed": "[CH3] + N#CC(O)[CH]O", "bond_dissociation_enthalpy_kj_per_mol": 374.0}
{"bond": "C-H", "radicals_formed": "C[C](O)C(O)C#N + [H]", "bond_dissociation_enthalpy_kj_per_mol": 399.4}
{"bond": "C-O", "radicals_formed": "C[CH]C(O)C#N + [OH]", "bond_dissociation_enthalpy_kj_per_mol": 412.9}
{"bond": "C-H", "radicals_formed": "[CH2]C(O)C(O)C#N + [H]", "bond_dissociation_enthalpy_kj_per_mol": 430.7}
{"bond": "O-H", "radicals_formed": "CC([O])C(O)C#N + [H]", "bond_dissociation_enthalpy_kj_per_mol": 451.9}
{"bond": "O-H", "radicals_formed": "CC(O)C([O])C#N + [H]", "bond_dissociation_enthalpy_kj_per_mol": 453.6}
{"bond": "C-C", "radicals_formed": "CC(O)[CH]O + [C]#N", "bond_dissociation_enthalpy_kj_per_mol": 482.0}

## CC(CCS)N(C)C

{"bond": "C-S", "radicals_formed": "[CH2]CC(C)N(C)C + [SH]", "bond_dissociation_enthalpy_kj_per_mol": 317.3}
{"bond": "C-N", "radicals_formed": "C[N]C(C)CCS + [CH3]", "bond_dissociation_enthalpy_kj_per_mol": 324.0}
{"bond": "C-N", "radicals_formed": "C[CH]CCS + C[N]C", "bond_dissociation_enthalpy_kj_per_mol": 328.1}
{"bond": "C-C", "radicals_formed": "C[CH]N(C)C + [CH2]CS", "bond_dissociation_enthalpy_kj_per_mol": 337.7}
{"bond": "C-C", "radicals_formed": "[CH3] + CN(C)[CH]CCS", "bond_dissociation_enthalpy_kj_per_mol": 340.4}
{"bond": "S-H", "radicals_formed": "CC(CC[S])N(C)C + [H]", "bond_dissociation_enthalpy_kj_per_mol": 350.6}
{"bond": "C-C", "radicals_formed": "[CH2]C(C)N(C)C + [CH2]S", "bond_dissociation_enthalpy_kj_per_mol": 353.0}
{"bond": "C-H", "radicals_formed": "[CH2]N(C)C(C)CCS + [H]", "bond_dissociation_enthalpy_kj_per_mol": 384.6}
{"bond": "C-H", "radicals_formed": "C[C](CCS)N(C)C + [H]", "bond_dissociation_enthalpy_kj_per_mol": 386.0}
{"bond": "C-H", "radicals_formed": "CC(C[CH]S)N(C)C + [H]", "bond_dissociation_enthalpy_kj_per_mol": 392.9}
{"bond": "C-H", "radicals_formed": "CC([CH]CS)N(C)C + [H]", "bond_dissociation_enthalpy_kj_per_mol": 409.5}
{"bond": "C-H", "radicals_formed": "[CH2]C(CCS)N(C)C + [H]", "bond_dissociation_enthalpy_kj_per_mol": 426.4}

## COC(=O)CNCSC

{"bond": "C-S", "radicals_formed": "[CH2]NCC(=O)OC + C[S]", "bond_dissociation_enthalpy_kj_per_mol": 285.9}
{"bond": "C-S", "radicals_formed": "COC(=O)CNC[S] + [CH3]", "bond_dissociation_enthalpy_kj_per_mol": 313.4}
{"bond": "C-N", "radicals_formed": "COC(=O)C[NH] + [CH2]SC", "bond_dissociation_enthalpy_kj_per_mol": 326.2}
{"bond": "C-N", "radicals_formed": "[CH2]C(=O)OC + CSC[NH]", "bond_dissociation_enthalpy_kj_per_mol": 338.5}
{"bond": "C-H", "radicals_formed": "COC(=O)[CH]NCSC + [H]", "bond_dissociation_enthalpy_kj_per_mol": 341.2}
{"bond": "C-C", "radicals_formed": "CO[C]=O + [CH2]NCSC", "bond_dissociation_enthalpy_kj_per_mol": 368.6}
{"bond": "C-H", "radicals_formed": "COC(=O)CN[CH]SC + [H]", "bond_dissociation_enthalpy_kj_per_mol": 382.1}
{"bond": "C-H", "radicals_formed": "[CH2]SCNCC(=O)OC + [H]", "bond_dissociation_enthalpy_kj_per_mol": 396.5}
{"bond": "N-H", "radicals_formed": "COC(=O)C[N]CSC + [H]", "bond_dissociation_enthalpy_kj_per_mol": 414.3}
{"bond": "C-H", "radicals_formed": "[CH2]OC(=O)CNCSC + [H]", "bond_dissociation_enthalpy_kj_per_mol": 417.2}
{"bond": "C-O", "radicals_formed": "C[O] + CSCNC[C]=O", "bond_dissociation_enthalpy_kj_per_mol": 421.3}